# Calculated electron affinities of radicals (isolated molecules, 298.15 K, ±0.02 eV)

radical: anion; electron affinity (eV)
- [O]c1cc(O)cc(O)n1: [O-]c1cc(O)cc(O)n1; 2.823
- [O]c1cc(O)nc(O)c1: [O-]c1cc(O)nc(O)c1; 3.149
- C#Cc1cnc([O])cn1: C#Cc1cnc([O-])cn1; 3.236
- [C]#Cc1cnc(O)cn1: [C-]#Cc1cnc(O)cn1; 3.456
- [C]#Cc1cnc(F)cn1: [C-]#Cc1cnc(F)cn1; 3.706